Conformers (calculated, isolated molecules, atoms numbered as in the SMILES, hydrogens last, ±0.1 kcal/mol)

CO[C@]12[C@H](CCC[C@@H](N)C1(O)O)C[C@@H]2C(C)(C)C

conformer: shape, energy above the lowest (kcal/mol)
1: C1-O2-C3-C4 -34°; C7-C8-N9-H30 -73°; C8-C10-O11-H32 -154°; C8-C10-O12-H33 28°; C13-C14-C15-C16 179°; hydrogen bond O12-H···N9 1.89 Å, 0.00
2: C1-O2-C3-C4 -155°; C7-C8-N9-H30 -153°; C8-C10-O11-H32 -23°; C8-C10-O12-H33 159°; C13-C14-C15-C16 177°; hydrogen bond O11-H···N9 1.90 Å, 4.15
3: C1-O2-C3-C4 -65°; C7-C8-N9-H30 -91°; C8-C10-O11-H32 -153°; C8-C10-O12-H33 16°; C13-C14-C15-C16 -58°; hydrogen bond O12-H···N9 1.86 Å, 5.26
4: C1-O2-C3-C4 -55°; C7-C8-N9-H30 62°; C8-C10-O11-H32 -85°; C8-C10-O12-H33 -158°; C13-C14-C15-C16 -61°; hydrogen bond O11-H···O2 1.94 Å, 6.69

CO[C@]12[C@H](CCC[C@H]1S(N)(=O)=O)CC[C@@H](CN)[C@H]2C(C)C

1: C1-O2-C3-C4 54°; C7-C8-S9-N10 48°; C8-S9-N10-H33 112°; C14-C15-C16-N17 -75°; C15-C16-N17-H42 -72°; O2 on C3 equatorial; C18 on C3 axial; C13 on C4 equatorial; S9 on C8 equatorial; O2 on C3 axial; C8 on C3 equatorial; C5 on C4 axial; C16 on C15 axial; C19 on C18 equatorial, 0.00
2: C1-O2-C3-C4 176°; C7-C8-S9-N10 -63°; C8-S9-N10-H33 115°; C14-C15-C16-N17 -67°; C15-C16-N17-H42 -69°, 2.57
3: C1-O2-C3-C4 46°; C7-C8-S9-N10 -65°; C8-S9-N10-H33 -117°; C14-C15-C16-N17 177°; C15-C16-N17-H42 45°, 3.47
4: C1-O2-C3-C4 50°; C7-C8-S9-N10 53°; C8-S9-N10-H33 -135°; C14-C15-C16-N17 175°; C15-C16-N17-H42 -76°; hydrogen bond N10-H···N17 2.03 Å, 3.66
5: C1-O2-C3-C4 168°; C7-C8-S9-N10 -68°; C8-S9-N10-H33 -117°; C14-C15-C16-N17 177°; C15-C16-N17-H42 51°, 4.52

CO[C@]12[C@H](CCC[C@@H]1S(N)(=O)=O)CC[C@H](CN)[C@@H]2C(C)C

1: C1-O2-C3-C4 -52°; C7-C8-S9-N10 46°; C8-S9-N10-H33 -104°; C14-C15-C16-N17 66°; C15-C16-N17-H42 66°; O2 on C3 axial; C18 on C3 equatorial; C13 on C4 axial; S9 on C8 equatorial; O2 on C3 equatorial; C8 on C3 axial; C5 on C4 equatorial; C16 on C15 axial; C19 on C18 equatorial, 0.00
2: C1-O2-C3-C4 -44°; C7-C8-S9-N10 56°; C8-S9-N10-H33 129°; C14-C15-C16-N17 82°; C15-C16-N17-H42 -173°; O2 on C3 axial; C18 on C3 equatorial; C13 on C4 axial; S9 on C8 equatorial; O2 on C3 equatorial; C8 on C3 axial; C5 on C4 equatorial; C16 on C15 axial; C19 on C18 equatorial, 1.28
3: C1-O2-C3-C4 -47°; C7-C8-S9-N10 -180°; C8-S9-N10-H33 55°; C14-C15-C16-N17 72°; C15-C16-N17-H42 -71°; hydrogen bond N10-H···O2 2.05 Å, 2.99
4: C1-O2-C3-C4 -53°; C7-C8-S9-N10 57°; C8-S9-N10-H33 -107°; C14-C15-C16-N17 -59°; C15-C16-N17-H42 46°; O2 on C3 axial; C18 on C3 equatorial; C13 on C4 axial; S9 on C8 equatorial; O2 on C3 equatorial; C8 on C3 axial; C5 on C4 equatorial; C16 on C15 axial; C19 on C18 equatorial; hydrogen bond N17-H···O11 2.20 Å, 4.22
5: C1-O2-C3-C4 -48°; C7-C8-S9-N10 49°; C8-S9-N10-H33 -104°; C14-C15-C16-N17 64°; C15-C16-N17-H42 57°, 5.66